**Computed deprotonation enthalpy by substituent (isolated molecules, 298.15 K, ±0.019 eV)**

| substituent | molecule | product | deprotonation enthalpy (eV) |
| --- | --- | --- | --- |
| cyano | N#CCC(O)(O)CCO | N#CCC([O-])(O)CCO | 14.940 |
| 4-chlorophenyl | OCCC(O)(O)Cc1ccc(Cl)cc1 | [O-]C(O)(CCO)Cc1ccc(Cl)cc1 | 15.114 |
| propargyl | C#CCCC(O)(O)CCO | C#CCCC([O-])(O)CCO | 15.138 |
| isopropyl | CC(C)CC(O)(O)CCO | CC(C)CC([O-])(O)CCO | 15.179 |
| methoxy | COCC(O)(O)CCO | COCC([O-])(O)CCO | 15.199 |
| H | CC(O)(O)CCO | CC([O-])(O)CCO | 15.243 |